A relaxed molecule, calculated positions (Å). Atoms in no particular order

atom x y z
C1 0.673 1.046 1.007
N2 3.572 3.793 2.341
H3 -3.144 -3.713 -1.803
C4 0.435 1.857 2.122
H5 0.157 -1.897 -1.826
C6 1.907 1.159 0.360
H7 2.110 0.539 -0.502
C8 2.870 2.048 0.810
C9 -3.161 -2.754 -2.324
C10 -0.669 -2.520 -2.166
C11 -1.155 -0.655 0.154
H12 -0.514 1.785 2.634
H13 4.520 3.569 2.089
H14 3.501 4.049 3.312
H15 3.817 2.124 0.291
H16 -0.557 -2.687 -3.237
C17 -0.318 0.126 0.542
H18 1.191 3.371 3.434
H19 -2.075 -2.539 0.190
H20 -0.592 -3.488 -1.665
H21 -3.088 -2.956 -3.392
H22 -2.066 -0.914 -2.376
C23 2.628 2.854 1.924
H24 -4.126 -2.284 -2.134
C25 -2.011 -1.873 -1.856
C26 -2.154 -1.593 -0.355
H27 -3.151 -1.197 -0.151
C28 1.396 2.748 2.573

SMILES: CC(C)CC#Cc1ccc(N)cc1